Computed bonds broken and formed (gas phase, 298.15 K, bond dissociation enthalpies in kJ/mol, ±2 kJ/mol)

O=C(O)C(=O)C[SiH3] + methane (C) -> acetic acid (CC(=O)O) + O=CC[SiH3]
Broken: C-C in O=C(O)C(=O)C[SiH3] 340.6, C-H in methane (C) 438.0
Formed: C-C in acetic acid (CC(=O)O) 392.3, C-H in O=CC[SiH3] 371.7
ΔH = 778.6 - 764.0 = 14.6 kJ/mol

O=C(O)C(=O)Cc1ccc(F)cc1 + hydrogen ([H][H]) -> O=CCc1ccc(F)cc1 + formic acid (O=CO)
Broken: C-C in O=C(O)C(=O)Cc1ccc(F)cc1 341.0, H-H in hydrogen ([H][H]) 435.4
Formed: C-H in O=CCc1ccc(F)cc1 374.1, C-H in formic acid (O=CO) 411.6
ΔH = 776.4 - 785.7 = -9.3 kJ/mol

O=C(O)C(=O)Cc1ccc([N+](=O)[O-])cc1 + chloromethane (CCl) -> CC(=O)Cc1ccc([N+](=O)[O-])cc1 + O=C(O)Cl
Broken: C-C in O=C(O)C(=O)Cc1ccc([N+](=O)[O-])cc1 339.2, C-Cl in chloromethane (CCl) 349.7
Formed: C-C in CC(=O)Cc1ccc([N+](=O)[O-])cc1 355.7, C-Cl in O=C(O)Cl 352.0
ΔH = 688.9 - 707.7 = -18.8 kJ/mol